Reaction enthalpies from bond strengths, computed (gas phase, 298.15 K, bond dissociation enthalpies in kJ/mol, ±2 kJ/mol)

NC(=O)COC(=O)C(O)S + hydrogen fluoride (F) → NF + O=CCOC(=O)C(O)S
Broken: N-C in NC(=O)COC(=O)C(O)S 425.5, F-H in hydrogen fluoride (F) 570.3
Formed: N-F in NF 291.8, C-H in O=CCOC(=O)C(O)S 375.6
ΔH = 995.8 - 667.4 = 328.4 kJ/mol